**Tautomers (calculated, isolated molecules, 298.15 K, ±2 kJ/mol)**

tautomer A                 tautomer B                 ΔH (A to B) (kJ/mol)  ΔG (A to B) (kJ/mol)  B at equilibrium (%)
CC(C)CC(Cl)CC=[N+]([O-])O  CC(C)CC(Cl)CC[N+](=O)[O-]  -48                   -46                   >99
C=C(O)OCNC(O)=C(N)OC       COC(N)C(=O)NCOC(C)=O       -217                  -218                  >99
COC(=N)C(O)NCOC(C)=O       COC(N)C(=O)NCOC(C)=O       -57                   -58                   >99
C=C(O)OCNC(O)C(=N)OC       COC(N)C(=O)NCOC(C)=O       -166                  -168                  >99
COC(N)C(O)=NCOC(C)=O       COC(N)C(=O)NCOC(C)=O       -61                   -63                   >99
C=C(O)C1COC(CC)C1          CCC1CC(C(C)=O)CO1          -45                   -50                   >99
CCC1CC(=C(C)O)CO1          CCC1CC(C(C)=O)CO1          -40                   -40                   >99
COC(O)=NCc1ccccc1          COC(=O)NCc1ccccc1          -81                   -82                   >99
C=C(O)OCCc1cccc(C(=O)O)c1  CC(=O)OCCc1cccc(C(=O)O)c1  -111                  -109                  >99
N=C(O)C(N)C(=O)OCC(F)(F)F  NC(=O)C(N)C(=O)OCC(F)(F)F  -55                   -56                   >99
NC(=O)C(N)=C(O)OCC(F)(F)F  NC(=O)C(N)C(=O)OCC(F)(F)F  -33                   -35                   >99
NC(O)=C(N)C(=O)OCC(F)(F)F  NC(=O)C(N)C(=O)OCC(F)(F)F  -18                   -21                   >99
N=C(O)C(N)=C(O)OCC(F)(F)F  NC(=O)C(N)C(=O)OCC(F)(F)F  -79                   -83                   >99